Deprotonation enthalpies (calculated, gas phase, 298.15 K, ±0.02 eV)

**O=C(O)CNC(=O)NCC(=O)O**

ion formed                 atom  deprotonation enthalpy (eV)
O=C([O-])CNC(=O)NCC(=O)O   O     14.021
O=C(O)C[N-]C(=O)NCC(=O)O   N     14.629
O=C(O)[CH-]NC(=O)NCC(=O)O  C     14.759

**OCC1CCCC(S)O1**

ion formed        atom  deprotonation enthalpy (eV)
OCC1CCCC([S-])O1  S     14.909
[O-]CC1CCCC(S)O1  O     16.029